## Bonds broken and formed (calculated, isolated molecules, 298.15 K, bond dissociation enthalpies in kcal/mol, machine-learned potential, ±0.5 kcal/mol)

C#Cc1coc(F)n1 + hydrogen bromide (Br) -> bromoacetylene (C#CBr) + Fc1ncco1
Broken: C-C in C#Cc1coc(F)n1 145.1, Br-H in hydrogen bromide (Br) 87.2
Formed: C-Br in bromoacetylene (C#CBr) 95.3, C-H in Fc1ncco1 119.7
ΔH = 232.3 - 215.0 = 17.3 kcal/mol